**Calculated enthalpies of isomers (isolated molecules, 298.15 K)**

**C9H10O3S (±2 kJ/mol)**

isomer: relative enthalpy (kJ/mol)
CSCOc1ccc(C(=O)O)cc1: 8.8
O=C(OCS)[C@H](O)c1ccccc1: 25.9
C[S@](=O)[C@H](C(=O)O)c1ccccc1: 39.7
CCOc1cccc(C(=O)O)c1S: 0.0
CS(=O)(=O)[C@H]1COc2ccccc21: 71.7
CC(=O)O/C=C\OCc1cccs1: 139.2

**C7H10ClFO (±0.8 kJ/mol)**

C=C[C@H](F)OC/C=C\CCl: 5.0
C=C[C@H](F)OC/C=C/CCl: 0.0